Isomers (calculated, gas phase, 298.15 K)

**C10H13NO2 (±1 kJ/mol)**

isomer: relative enthalpy (kJ/mol)
- COc1ccc(CO/C=C\N)cc1: 0
- COc1ccc(CO/C=C/N)cc1: 14

**C6H13PSi (±1.5 kJ/mol)**

- CP(C)C1=C[C@H]([SiH3])C1: 43
- CP(C)[C@H]1[C@H]2[C@H]([SiH3])[C@H]21: 119
- C=C([SiH3])/C=C/P(C)C: 0
- C=C(/C=C/[SiH3])P(C)C: 2

**C6H8ClN (±0.8 kJ/mol)**

- C=C/N=C/C=C\CCl: 9
- C=C/N=C\C=C\CCl: 18
- C=C/N=C\C=C/CCl: 27
- C=C/N=C/C=C/CCl: 0

**C8H10O3 (±0.9 kJ/mol)**

- C=C[C@H]1CC[C@H](C(=O)O)C1=O: 0
- C=C[C@H]1CC[C@@H](C(=O)O)C1=O: 3

**C7H12ClNO (±0.8 kJ/mol)**

- O/N=C(/CCCl)C1CCC1: 3
- O/N=C(\CCCl)C1CCC1: 0

**C6H10N2O (±1.7 kJ/mol)**

- CN(C)[C@H](C#N)CC=O: 139
- CCCN(C=O)CC#N: 57
- CC(C)(C)c1cnon1: 226
- CCC/C(CC#N)=N/O: 192
- CCc1nc(CN)co1: 61
- C#CC[C@H](N)CC(N)=O: 130
- C=C[C@](N)(C#N)COC: 178
- C=CCN/C=C\C(N)=O: 73
- C#CCCNC(=O)CN: 160
- N#C[C@H]1[C@H](N)[C@@H]1CCO: 149
- CCC(=O)NCCC#N: 0
- C=C/C(CC(N)=O)=N\C: 77